## Calculated heats of reaction (isolated molecules, 298.15 K, machine-learned potential, ±2 kJ/mol)

reaction	type	ΔH (kJ/mol)	ΔG (kJ/mol)	log10 K
O=S(=O)(CBr)NCF + N ⇌ NCS(=O)(=O)NCF + Br	exchange of bromine for amino	-6.2	-4.5	0.8
COC(=O)OCCC#N + O ⇌ COC(=O)OCCC(N)=O	addition of water to the C≡N bond	-77.0	-29.2	5.1